**Bonds broken and formed (computed, isolated molecules, 298.15 K, bond dissociation enthalpies in kcal/mol, machine-learned potential, ±0.6 kcal/mol)**

CCOC(=O)C(O)N(C)C + chlorine, ClCl -> CCOC(=O)C(O)N(C)CCl + hydrogen chloride, Cl: ΔH -28.9 kcal/mol
  broken: C-H in CCOC(=O)C(O)N(C)C 93.8, Cl-Cl in chlorine, ClCl 57.8
  formed: C-Cl in CCOC(=O)C(O)N(C)CCl 77.5, H-Cl in hydrogen chloride, Cl 103.0

O=C1NC(=O)C(C(F)F)C1CF + hydrogen chloride, Cl -> FCCl + O=C1CC(C(F)F)C(=O)N1: ΔH 9.7 kcal/mol
  broken: C-C in O=C1NC(=O)C(C(F)F)C1CF 88.3, Cl-H in hydrogen chloride, Cl 103.0
  formed: C-Cl in FCCl 84.9, C-H in O=C1CC(C(F)F)C(=O)N1 96.7